# Conformers, calculated (isolated molecules, atoms numbered as in the SMILES, hydrogens last, machine-learned potential, ±0.1 kcal/mol)

## CS/C(=C/C(=O)O)[C@@H]1[C@H](Cl)[C@@H](CC(=O)n2cncn2)[C@H]1SC

conformer,shape,energy above the lowest (kcal/mol)
1,C1-S2-C3-C4 1°; C3-C4-C5-O6 1°; C4-C5-O7-H27 180°; S2-C3-C8-C9 106°; C9-C11-C12-C13 -75°,0.00
2,C1-S2-C3-C4 1°; C3-C4-C5-O6 1°; C4-C5-O7-H27 -180°; S2-C3-C8-C9 108°; C9-C11-C12-C13 -76°,0.31
3,C1-S2-C3-C4 -111°; C3-C4-C5-O6 0°; C4-C5-O7-H27 -180°; S2-C3-C8-C9 98°; C9-C11-C12-C13 177°,4.45
4,C1-S2-C3-C4 -103°; C3-C4-C5-O6 -173°; C4-C5-O7-H27 180°; S2-C3-C8-C9 93°; C9-C11-C12-C13 174°,4.55
5,C1-S2-C3-C4 -106°; C3-C4-C5-O6 4°; C4-C5-O7-H27 -180°; S2-C3-C8-C9 97°; C9-C11-C12-C13 -74°,4.66

## CS/C(=C\C(=O)O)[C@@H]1[C@@H](Cl)[C@@H](CC(=O)n2cncn2)[C@@H]1SC

conformer,shape,energy above the lowest (kcal/mol)
1,C1-S2-C3-C4 40°; C3-C4-C5-O6 9°; C4-C5-O7-H27 -177°; S2-C3-C8-C9 -179°; C9-C11-C12-C13 174°,0.00
2,C1-S2-C3-C4 40°; C3-C4-C5-O6 11°; C4-C5-O7-H27 -177°; S2-C3-C8-C9 179°; C9-C11-C12-C13 -80°,1.85
3,C1-S2-C3-C4 39°; C3-C4-C5-O6 10°; C4-C5-O7-H27 -177°; S2-C3-C8-C9 -179°; C9-C11-C12-C13 -86°,2.50
4,C1-S2-C3-C4 -30°; C3-C4-C5-O6 -14°; C4-C5-O7-H27 176°; S2-C3-C8-C9 -25°; C9-C11-C12-C13 -81°,2.99

## CS/C(=C\C(=O)O)[C@@H]1[C@@H](Cl)[C@H](CC(=O)n2cncn2)[C@H]1SC

conformer,shape,energy above the lowest (kcal/mol)
1,C1-S2-C3-C4 -37°; C3-C4-C5-O6 -12°; C4-C5-O7-H27 177°; S2-C3-C8-C9 43°; C9-C11-C12-C13 65°,0.00
2,C1-S2-C3-C4 34°; C3-C4-C5-O6 15°; C4-C5-O7-H27 -176°; S2-C3-C8-C9 61°; C9-C11-C12-C13 174°,0.25
3,C1-S2-C3-C4 31°; C3-C4-C5-O6 14°; C4-C5-O7-H27 -176°; S2-C3-C8-C9 -161°; C9-C11-C12-C13 72°,0.54
4,C1-S2-C3-C4 36°; C3-C4-C5-O6 13°; C4-C5-O7-H27 -177°; S2-C3-C8-C9 62°; C9-C11-C12-C13 -44°,0.97
5,C1-S2-C3-C4 75°; C3-C4-C5-O6 167°; C4-C5-O7-H27 179°; S2-C3-C8-C9 49°; C9-C11-C12-C13 172°,2.93

## CS/C(=C/[C@@H]1Cc2ncsc21)c1nnsc1C(N)=O

conformer,shape,energy above the lowest (kcal/mol)
1,C1-S2-C3-C4 143°; C3-C4-C5-C6 87°; S2-C3-C12-N13 -67°; S15-C16-C17-N18 -42°; C16-C17-N18-H28 -175°,0.00
2,C1-S2-C3-C4 141°; C3-C4-C5-C6 62°; S2-C3-C12-N13 103°; S15-C16-C17-N18 -166°; C16-C17-N18-H28 17°,0.32
3,C1-S2-C3-C4 139°; C3-C4-C5-C6 -131°; S2-C3-C12-N13 107°; S15-C16-C17-N18 -163°; C16-C17-N18-H28 14°,0.56
4,C1-S2-C3-C4 132°; C3-C4-C5-C6 -155°; S2-C3-C12-N13 114°; S15-C16-C17-N18 -167°; C16-C17-N18-H28 15°,0.71

## CS/C(=C\[C@@H]1Cc2ncsc21)c1nnsc1C(N)=O

conformer,shape,energy above the lowest (kcal/mol)
1,C1-S2-C3-C4 -163°; C3-C4-C5-C6 162°; S2-C3-C12-N13 70°; S15-C16-C17-N18 -174°; C16-C17-N18-H28 -10°,0.00
2,C1-S2-C3-C4 146°; C3-C4-C5-C6 -145°; S2-C3-C12-N13 100°; S15-C16-C17-N18 -161°; C16-C17-N18-H28 13°,0.11
3,C1-S2-C3-C4 -144°; C3-C4-C5-C6 -117°; S2-C3-C12-N13 -104°; S15-C16-C17-N18 162°; C16-C17-N18-H28 -13°,0.17
4,C1-S2-C3-C4 160°; C3-C4-C5-C6 -149°; S2-C3-C12-N13 -66°; S15-C16-C17-N18 177°; C16-C17-N18-H28 177°,1.02

## CS/C(=C/OCC1(C)CCC1)n1cc(C)nn1

conformer,shape,energy above the lowest (kcal/mol)
1,C1-S2-C3-C4 -108°; C3-C4-O5-C6 -172°; C4-O5-C6-C7 -177°; O5-C6-C7-C8 -62°; S2-C3-N12-C13 142°,0.00
2,C1-S2-C3-C4 107°; C3-C4-O5-C6 162°; C4-O5-C6-C7 -95°; O5-C6-C7-C8 -178°; S2-C3-N12-C13 -139°,0.01
3,C1-S2-C3-C4 -110°; C3-C4-O5-C6 -169°; C4-O5-C6-C7 -176°; O5-C6-C7-C8 63°; S2-C3-N12-C13 154°,0.17
4,C1-S2-C3-C4 120°; C3-C4-O5-C6 -161°; C4-O5-C6-C7 96°; O5-C6-C7-C8 175°; S2-C3-N12-C13 172°,0.68
5,C1-S2-C3-C4 -119°; C3-C4-O5-C6 166°; C4-O5-C6-C7 173°; O5-C6-C7-C8 -65°; S2-C3-N12-C13 -173°,0.73